**Enthalpies of isomers of C9H10O2 (computed, isolated molecules, 298.15 K, ±0.5 kcal/mol)**

isomer,ΔH relative to the lowest isomer listed (kcal/mol)
C#CCC(=O)C(=O)CC1CC1,66.5
O[C@H]1CCC=C1c1ccco1,20.1
C=Cc1cccc(OCO)c1,15.9
C#CCC(=O)CC(=O)C(=C)C,51.2
C#C/C=C/C(=O)OCCC=C,57.3
O=C(CO)Cc1ccccc1,0.0